A distorted molecule: calculated positions (Å), relaxed positions (Å), forces (kcal/mol/Å, ±0.2) and work on the way back, half of force times distance (kcal/mol); atoms in the order of the SMILES, hydrogens last

CCC1=CCC[C@@H]1C(=O)O

| atom | x (Å) | y (Å) | z (Å) | x0 (Å) | y0 (Å) | z0 (Å) | Fx (kcal/mol/Å) | Fy (kcal/mol/Å) | Fz (kcal/mol/Å) | work (kcal/mol) |
| --- | --- | --- | --- | --- | --- | --- | --- | --- | --- | --- |
| C1 | 1.689 | 0.655 | 2.312 | 1.622 | 0.823 | 2.214 | -209.0 | 362.2 | -63.2 | 40.5 |
| C2 | 0.286 | 0.482 | 1.682 | 0.245 | 0.438 | 1.696 | -19.4 | -33.8 | 83.8 | 1.7 |
| C3 | 0.335 | -0.069 | 0.372 | 0.246 | -0.107 | 0.305 | 17.1 | -54.9 | -130.1 | 4.6 |
| C4 | 1.390 | -0.232 | -0.581 | 1.273 | -0.226 | -0.542 | -134.8 | 13.8 | 83.8 | 9.6 |
| C5 | 0.865 | -0.809 | -1.806 | 0.869 | -0.810 | -1.868 | -7.5 | -35.8 | -24.4 | 0.8 |
| C6 | -0.571 | -1.427 | -1.556 | -0.521 | -1.395 | -1.567 | 81.4 | -30.9 | -48.1 | 1.8 |
| C7 | -1.110 | -0.697 | -0.509 | -1.035 | -0.603 | -0.359 | -27.9 | 78.4 | 199.3 | 17.6 |
| C8 | -1.879 | 0.634 | -0.741 | -1.873 | 0.582 | -0.778 | 47.7 | -65.2 | -140.6 | 4.4 |
| O9 | -1.820 | 1.008 | -1.985 | -1.930 | 1.050 | -1.885 | -29.1 | 6.7 | 123.5 | 7.9 |
| O10 | -2.529 | 1.089 | 0.314 | -2.560 | 1.107 | 0.262 | -52.2 | 80.9 | -50.3 | 2.8 |
| H11 | 2.241 | -0.009 | 2.239 | 2.292 | -0.036 | 2.222 | 207.6 | -260.8 | -21.6 | 9.0 |
| H12 | 2.143 | 1.652 | 1.581 | 2.073 | 1.595 | 1.592 | -16.1 | -67.1 | 46.2 | 2.7 |
| H13 | 1.575 | 1.166 | 3.231 | 1.554 | 1.209 | 3.230 | 5.3 | -3.0 | 27.6 | -0.1 |
| H14 | -0.240 | -0.256 | 2.432 | -0.205 | -0.309 | 2.357 | 12.1 | 20.5 | -34.5 | 1.0 |
| H15 | -0.423 | 1.336 | 1.706 | -0.427 | 1.299 | 1.740 | 21.6 | -0.4 | 4.1 | 0.0 |
| H16 | 2.375 | 0.012 | -0.412 | 2.283 | 0.086 | -0.319 | 44.8 | 12.8 | 6.5 | -1.3 |
| H17 | 0.821 | -0.135 | -2.624 | 0.813 | -0.029 | -2.629 | 0.3 | 21.3 | -16.5 | 1.2 |
| H18 | 1.577 | -1.560 | -2.084 | 1.566 | -1.566 | -2.227 | 4.4 | -18.9 | -15.2 | 1.1 |
| H19 | -1.184 | -1.413 | -2.403 | -1.199 | -1.340 | -2.415 | -15.6 | 5.6 | -35.8 | 0.5 |
| H20 | -0.425 | -2.476 | -1.314 | -0.416 | -2.439 | -1.271 | -1.4 | -0.8 | 8.7 | 0.2 |
| H21 | -1.686 | -1.315 | 0.325 | -1.631 | -1.202 | 0.331 | 23.5 | 28.4 | -38.7 | 2.1 |
| H22 | -3.124 | 1.896 | -0.090 | -3.037 | 1.869 | -0.092 | 47.3 | -59.0 | 35.7 | 2.8 |

Sum of the work: 111.1 kcal/mol. Energy above the relaxed shape: 110.7 kcal/mol